Computed isomers of C8H10O4 (isolated molecules, 298.15 K, machine-learned potential, ±0.9 kJ/mol)

isomer	relative enthalpy (kJ/mol)
O=C(O)OC[C@H]1CC[C@H]1C#CO	0
O=C(O)OC[C@H]1CC[C@@H]1C#CO	10